Computed reaction thermochemistry (isolated molecules, 298.15 K, ±0.03 eV)

reaction                                                                         type                                ΔH (eV)  Gibbs energy of reaction (eV)
CS(=O)(=O)CNS(=O)(=O)CBr + ClCl ⇌ O=S(=O)(CCl)CNS(=O)(=O)CBr + Cl                chlorination of a saturated carbon  -0.909   -0.868
CS(=O)(=O)CNS(=O)(=O)CC#N + C ⇌ C#N + CCS(=O)(=O)NCS(C)(=O)=O                    exchange of groups with methane     0.117    0.090
CS(=O)(=O)CNS(=O)(=O)CC(=O)O + ClCl ⇌ CS(=O)(=O)CNS(=O)(=O)C(Cl)C(=O)O + Cl      chlorination of a saturated carbon  -0.926   -0.924
CS(=O)(=O)CNS(=O)(=O)CC(F)(F)F + ClCl ⇌ O=S(=O)(CCl)CNS(=O)(=O)CC(F)(F)F + Cl    chlorination of a saturated carbon  -0.903   -0.866
CS(=O)(=O)CNS(=O)(=O)CC(N)=O + ClCl ⇌ CS(=O)(=O)C(Cl)NS(=O)(=O)CC(N)=O + Cl      chlorination of a saturated carbon  -1.125   -1.059
CS(=O)(=O)CNS(=O)(=O)CC=O + O ⇌ CS(=O)(=O)CNS(=O)(=O)CC(O)O                      hydration of the carbonyl group     -0.474   0.041
CS(=O)(=O)CNS(=O)(=O)CCN + C ⇌ CCN + CS(=O)(=O)CNS(C)(=O)=O                      exchange of groups with methane     0.206    0.092
CS(=O)(=O)CNS(=O)(=O)CCO ⇌ C=CS(=O)(=O)NCS(C)(=O)=O + O                          loss of water                       0.563    0.056
CS(=O)(=O)CNS(=O)(=O)CCc1ccccc1 + C ⇌ CCS(=O)(=O)NCS(C)(=O)=O + Cc1ccccc1        exchange of groups with methane     0.187    0.014
CS(=O)(=O)CNS(=O)(=O)CF + ClCl ⇌ CS(=O)(=O)C(Cl)NS(=O)(=O)CF + Cl                chlorination of a saturated carbon  -1.026   -0.994
CS(=O)(=O)CNS(=O)(=O)CN + ClCl ⇌ CS(=O)(=O)CNS(=O)(=O)C(N)Cl + Cl                chlorination of a saturated carbon  -1.138   -1.109
CS(=O)(=O)CNS(=O)(=O)Cc1ccccc1 + ClCl ⇌ CS(=O)(=O)C(Cl)NS(=O)(=O)Cc1ccccc1 + Cl  chlorination of a saturated carbon  -1.057   -1.019